Vibrations (calculated, gas phase, harmonic):

CCO[C@@]1(NC(C)=O)[C@@H]2CN(C#COC)C[C@@H]2[C@@H]1C, C14H22N2O3

Frequencies (harmonic, cm-1): 23, 33, 40, 52, 53, 66, 80, 86, 96, 115, 126, 154, 164, 180, 228, 248, 270, 295, 298, 332, 340, 358, 378, 393, 411, 417, 439, 475, 490, 505, 543, 564, 594, 650, 653, 803, 815, 824, 824, 843, 871, 906, 921, 933, 982, 989, 1001, 1018, 1035, 1048, 1059, 1071, 1079, 1102, 1130, 1137, 1160, 1167, 1178, 1186, 1191, 1194, 1205, 1219, 1238, 1260, 1272, 1275, 1284, 1309, 1324, 1340, 1350, 1365, 1381, 1393, 1399, 1401, 1406, 1431, 1476, 1480, 1492, 1494, 1498, 1504, 1507, 1508, 1509, 1518, 1527, 1530, 1538, 1762, 2360, 2986, 2989, 2992, 3026, 3045, 3046, 3048, 3049, 3072, 3094, 3098, 3111, 3116, 3121, 3127, 3128, 3136, 3141, 3141, 3168, 3168, 3650
Zero-point energy: 918.9 kJ/mol
Entropy at 298.15 K (vibrations below 60 cm^-1 counted as 60): 635.2 J/(mol K)
Rotational constants (GHz): 0.654, 0.213, 0.186

CCO[C@@]1(NC)CC[C@@H]2C[C@@H](CF)C[C@H](F)[C@@H]21, C13H23F2NO

Frequencies (harmonic, cm-1): 38, 60, 75, 86, 118, 136, 138, 147, 155, 170, 215, 227, 235, 270, 289, 307, 312, 342, 353, 396, 411, 450, 490, 537, 593, 607, 634, 691, 735, 776, 792, 818, 824, 845, 860, 871, 906, 926, 940, 964, 979, 1002, 1012, 1031, 1052, 1068, 1082, 1100, 1107, 1116, 1128, 1137, 1151, 1161, 1171, 1189, 1196, 1215, 1234, 1239, 1255, 1266, 1288, 1293, 1300, 1309, 1312, 1333, 1343, 1351, 1356, 1382, 1388, 1399, 1406, 1408, 1413, 1425, 1430, 1458, 1479, 1481, 1488, 1492, 1498, 1502, 1508, 1511, 1516, 1531, 1542, 2988, 3015, 3023, 3030, 3041, 3045, 3050, 3057, 3058, 3065, 3071, 3074, 3077, 3088, 3089, 3091, 3101, 3103, 3125, 3129, 3132, 3136, 3566
Zero-point energy: 932.7 kJ/mol
Entropy at 298.15 K (vibrations below 60 cm^-1 counted as 60): 552.1 J/(mol K)
Rotational constants (GHz): 0.893, 0.270, 0.252

CCO[C@@]1(NC)CC[C@@H]2C[C@H](CF)C[C@H](F)[C@@H]21, C13H23F2NO

Frequencies (harmonic, cm-1): 28, 61, 84, 93, 98, 123, 131, 157, 173, 185, 197, 222, 242, 257, 289, 316, 346, 362, 381, 391, 410, 445, 461, 502, 553, 579, 646, 700, 725, 761, 783, 808, 828, 831, 860, 889, 910, 935, 965, 975, 987, 1000, 1021, 1041, 1056, 1068, 1080, 1107, 1118, 1124, 1137, 1145, 1156, 1161, 1178, 1188, 1189, 1206, 1215, 1242, 1251, 1270, 1295, 1308, 1310, 1312, 1321, 1326, 1330, 1350, 1363, 1368, 1383, 1387, 1401, 1409, 1411, 1428, 1430, 1462, 1477, 1489, 1492, 1493, 1501, 1505, 1508, 1512, 1516, 1526, 1537, 2995, 3011, 3022, 3031, 3034, 3040, 3045, 3046, 3049, 3055, 3065, 3075, 3083, 3084, 3095, 3096, 3098, 3102, 3123, 3127, 3131, 3134, 3551
Zero-point energy: 932.4 kJ/mol
Entropy at 298.15 K (vibrations below 60 cm^-1 counted as 60): 551.8 J/(mol K)
Rotational constants (GHz): 0.855, 0.269, 0.246

CCO[C@@]1(NC2CCCCCC2)NCC[C@H]1C(C)=O, C15H28N2O2

Frequencies (harmonic, cm-1): 31, 33, 45, 68, 84, 89, 106, 116, 132, 146, 170, 186, 202, 216, 259, 273, 284, 295, 317, 320, 353, 366, 397, 423, 444, 475, 506, 542, 565, 591, 624, 681, 713, 747, 749, 777, 810, 817, 840, 845, 854, 868, 894, 903, 920, 926, 956, 972, 977, 1023, 1024, 1036, 1042, 1055, 1062, 1067, 1074, 1107, 1119, 1126, 1136, 1143, 1162, 1176, 1184, 1191, 1204, 1218, 1222, 1239, 1241, 1270, 1278, 1303, 1308, 1310, 1311, 1329, 1346, 1353, 1367, 1368, 1376, 1386, 1394, 1397, 1399, 1400, 1403, 1415, 1429, 1470, 1475, 1480, 1484, 1486, 1487, 1489, 1492, 1494, 1496, 1501, 1506, 1512, 1514, 1529, 1760, 3002, 3006, 3012, 3015, 3021, 3027, 3032, 3033, 3040, 3043, 3055, 3061, 3066, 3071, 3072, 3074, 3079, 3082, 3085, 3094, 3116, 3120, 3124, 3129, 3139, 3161, 3496, 3553
Zero-point energy: 1117.8 kJ/mol
Entropy at 298.15 K (vibrations below 60 cm^-1 counted as 60): 604.5 J/(mol K)
Rotational constants (GHz): 0.534, 0.260, 0.237

CCO[C@]1(NCc2cccc(/C=N/O)c2B(O)O)C[C@H](CC)C1, C16H25BN2O4

Frequencies (harmonic, cm-1): 2, 25, 36, 42, 47, 71, 81, 91, 100, 106, 121, 124, 158, 165, 177, 196, 217, 221, 244, 257, 277, 285, 327, 337, 358, 366, 397, 399, 407, 416, 458, 467, 475, 500, 517, 549, 560, 576, 591, 642, 657, 680, 702, 756, 770, 777, 792, 810, 827, 835, 844, 904, 911, 926, 952, 958, 966, 976, 981, 994, 1000, 1004, 1022, 1037, 1039, 1058, 1072, 1085, 1105, 1112, 1130, 1142, 1145, 1180, 1186, 1191, 1198, 1212, 1226, 1235, 1248, 1263, 1280, 1288, 1296, 1309, 1314, 1321, 1334, 1347, 1368, 1381, 1395, 1401, 1404, 1415, 1436, 1448, 1463, 1483, 1492, 1494, 1495, 1501, 1503, 1507, 1509, 1513, 1520, 1539, 1612, 1640, 1687, 2995, 2998, 3018, 3033, 3041, 3045, 3053, 3053, 3063, 3074, 3075, 3105, 3114, 3120, 3124, 3125, 3130, 3131, 3173, 3178, 3202, 3510, 3837, 3838, 3890
Zero-point energy: 1064.1 kJ/mol
Entropy at 298.15 K (vibrations below 60 cm^-1 counted as 60): 691.2 J/(mol K)
Rotational constants (GHz): 0.412, 0.137, 0.111